## Bonds broken and formed (calculated, gas phase, 298.15 K, bond dissociation enthalpies in kcal/mol, machine-learned potential, ±0.5 kcal/mol)

FC(F)(F)c1cc[nH]n1 + chloromethane (CCl) → Cc1c[nH]nc1C(F)(F)F + hydrogen chloride (Cl)
Broken: C-H in FC(F)(F)c1cc[nH]n1 122.1, C-Cl in chloromethane (CCl) 83.6
Formed: C-C in Cc1c[nH]nc1C(F)(F)F 112.7, H-Cl in hydrogen chloride (Cl) 103.0
ΔH = 205.7 - 215.7 = -10.0 kcal/mol